**Isomers of C9H15Cl, computed (gas phase, 298.15 K, ±0.2 kcal/mol)**

isomer: enthalpy above the lowest of these (kcal/mol)
Cl[C@@H]1CCCC[C@@H]1C1CC1: 0.0
Cl[C@@H]1CCCC[C@H]1C1CC1: 0.4